**Isomers, calculated (isolated molecules, 298.15 K, ±1.1 kJ/mol)**

**C14H15NO3**

isomer: relative enthalpy (kJ/mol)
O[C@H](COc1ccccc1)[C@@H](O)c1ccncc1: 0.0
O[C@@H](COc1ccccc1)[C@@H](O)c1ccncc1: 5.4

**C5H6S**

C#CC/C=C/S: 0.0
C#CC/C=C\S: 1.3

**C12H14F3N**

CN(C)C/C=C/c1cccc(C(F)(F)F)c1: 0.0
CN(C)C/C=C\c1cccc(C(F)(F)F)c1: 4.6